# Vibrations, computed (isolated molecules, harmonic)

## C#Cc1sc(S(=O)(=O)[C@H]2C[C@H]3CCNCCC[C@@H]32)nc1/C=C\O, C16H20N2O3S2

Frequencies (harmonic, cm-1): 17, 22, 30, 49, 66, 83, 91, 105, 110, 127, 153, 186, 197, 210, 226, 235, 256, 283, 296, 308, 323, 336, 367, 403, 406, 434, 449, 468, 473, 499, 500, 510, 528, 572, 578, 609, 615, 655, 682, 683, 710, 740, 755, 771, 787, 790, 811, 855, 869, 877, 887, 930, 954, 958, 979, 988, 1012, 1023, 1048, 1064, 1080, 1085, 1109, 1114, 1136, 1145, 1156, 1173, 1176, 1188, 1196, 1210, 1247, 1254, 1263, 1269, 1282, 1291, 1305, 1317, 1328, 1350, 1358, 1368, 1386, 1389, 1399, 1403, 1407, 1421, 1423, 1441, 1475, 1477, 1478, 1483, 1488, 1492, 1498, 1507, 1546, 1683, 2161, 2964, 2995, 3004, 3016, 3024, 3026, 3047, 3056, 3062, 3067, 3071, 3074, 3076, 3094, 3145, 3202, 3227, 3459, 3531, 3590
Zero-point energy: 907 kJ/mol
Entropy at 298.15 K (vibrations below 60 cm^-1 counted as 60): 648.7 J/(mol K)
Rotational constants (GHz): 0.315, 0.159, 0.138

## CN(C)c1nnc(C(=O)[C@H]2[C@H](/C=N\O)[C@H]2C(=O)O)c(C#N)n1, C12H12N6O4

Frequencies (harmonic, cm-1): 12, 19, 28, 33, 44, 47, 61, 75, 98, 117, 123, 128, 145, 147, 190, 206, 209, 254, 284, 302, 314, 339, 365, 388, 410, 423, 477, 485, 496, 535, 554, 602, 607, 624, 647, 674, 708, 716, 726, 760, 806, 832, 863, 871, 914, 916, 930, 978, 1016, 1028, 1057, 1084, 1089, 1102, 1125, 1140, 1167, 1176, 1179, 1206, 1214, 1224, 1273, 1276, 1316, 1338, 1349, 1389, 1413, 1432, 1448, 1459, 1494, 1497, 1501, 1511, 1515, 1538, 1565, 1622, 1714, 1759, 1802, 2290, 3032, 3035, 3109, 3116, 3164, 3166, 3180, 3188, 3206, 3218, 3768, 3848
Zero-point energy: 651 kJ/mol
Entropy at 298.15 K (vibrations below 60 cm^-1 counted as 60): 657.0 J/(mol K)
Rotational constants (GHz): 0.543, 0.153, 0.136

## CN(C)c1nnc(C(=O)[C@H]2[C@H](/C=N\O)[C@@H]2C(=O)O)c(C#N)n1, C12H12N6O4

Frequencies (harmonic, cm-1): 9, 10, 15, 29, 46, 56, 60, 62, 94, 114, 125, 146, 150, 165, 196, 205, 230, 254, 272, 293, 302, 360, 368, 401, 410, 415, 454, 486, 497, 535, 576, 610, 621, 631, 653, 666, 701, 718, 751, 780, 826, 828, 855, 903, 907, 913, 944, 950, 1015, 1028, 1039, 1088, 1098, 1126, 1138, 1143, 1153, 1176, 1187, 1207, 1219, 1226, 1272, 1278, 1314, 1333, 1345, 1386, 1414, 1432, 1449, 1460, 1491, 1494, 1501, 1510, 1515, 1534, 1562, 1625, 1706, 1737, 1806, 2288, 3033, 3037, 3115, 3118, 3184, 3186, 3208, 3209, 3220, 3228, 3768, 3850
Zero-point energy: 652 kJ/mol
Entropy at 298.15 K (vibrations below 60 cm^-1 counted as 60): 657.5 J/(mol K)
Rotational constants (GHz): 0.437, 0.136, 0.129

## CN(C)c1nnc(C(=O)[C@H]2[C@@H](/C=N/O)[C@H]2C(=O)O)c(C#N)n1, C12H12N6O4

Frequencies (harmonic, cm-1): 12, 22, 24, 40, 49, 53, 59, 90, 100, 121, 130, 137, 146, 176, 195, 208, 215, 255, 262, 285, 315, 365, 383, 399, 410, 416, 462, 490, 492, 500, 530, 542, 608, 618, 636, 650, 708, 717, 730, 774, 805, 822, 840, 859, 904, 940, 969, 974, 1007, 1023, 1046, 1067, 1088, 1125, 1131, 1140, 1147, 1171, 1176, 1208, 1224, 1238, 1274, 1281, 1314, 1336, 1355, 1399, 1426, 1448, 1459, 1462, 1484, 1494, 1500, 1511, 1515, 1538, 1565, 1621, 1695, 1755, 1794, 2289, 3030, 3034, 3110, 3116, 3172, 3175, 3180, 3186, 3192, 3215, 3768, 3846
Zero-point energy: 651 kJ/mol
Entropy at 298.15 K (vibrations below 60 cm^-1 counted as 60): 653.2 J/(mol K)
Rotational constants (GHz): 0.549, 0.164, 0.142